**Conformers, calculated (isolated molecules, atoms numbered as in the SMILES, hydrogens last, from a machine-learned potential, ±0.4 kJ/mol)**

Cc1ccc(/C=C/c2cc3nc[nH]c3nn2)c(Br)c1:

conformer  shape                               ΔE (kJ/mol)
1          C4-C5-C6-C7 -19°; C6-C7-C8-C9 -2°   0.0
2          C4-C5-C6-C7 27°; C6-C7-C8-C9 -176°  1.6

Cc1ccc(/C=C/c2cccnn2)nc1CCCc1cnoc1:

conformer  shape                                                                                                  ΔE (kJ/mol)
1          C4-C5-C6-C7 -179°; C6-C7-C8-C9 172°; N14-C15-C16-C17 91°; C15-C16-C17-C18 -56°; C16-C17-C18-C19 -60°   0.0
2          C4-C5-C6-C7 171°; C6-C7-C8-C9 -180°; N14-C15-C16-C17 87°; C15-C16-C17-C18 -64°; C16-C17-C18-C19 -66°   2.7
3          C4-C5-C6-C7 180°; C6-C7-C8-C9 -180°; N14-C15-C16-C17 38°; C15-C16-C17-C18 54°; C16-C17-C18-C19 49°     3.3
4          C4-C5-C6-C7 179°; C6-C7-C8-C9 178°; N14-C15-C16-C17 -28°; C15-C16-C17-C18 -58°; C16-C17-C18-C19 -49°   5.0
5          C4-C5-C6-C7 -179°; C6-C7-C8-C9 -178°; N14-C15-C16-C17 103°; C15-C16-C17-C18 -50°; C16-C17-C18-C19 82°  5.1

Cc1ccc(/C=C\c2cccnn2)nc1CCCc1cnoc1:

conformer  shape                                                                                                ΔE (kJ/mol)
1          C4-C5-C6-C7 -36°; C6-C7-C8-C9 -36°; N14-C15-C16-C17 -53°; C15-C16-C17-C18 -79°; C16-C17-C18-C19 60°  0.0
2          C4-C5-C6-C7 -160°; C6-C7-C8-C9 49°; N14-C15-C16-C17 10°; C15-C16-C17-C18 67°; C16-C17-C18-C19 172°   2.2
3          C4-C5-C6-C7 -175°; C6-C7-C8-C9 64°; N14-C15-C16-C17 29°; C15-C16-C17-C18 79°; C16-C17-C18-C19 -62°   2.9
4          C4-C5-C6-C7 -171°; C6-C7-C8-C9 50°; N14-C15-C16-C17 36°; C15-C16-C17-C18 55°; C16-C17-C18-C19 49°    4.8
5          C4-C5-C6-C7 175°; C6-C7-C8-C9 109°; N14-C15-C16-C17 88°; C15-C16-C17-C18 172°; C16-C17-C18-C19 65°   8.0